Geometry (computed, isolated molecules, Å, at the energy minimum)

**O=S(=O)(N[C@@H]1CCCc2cnccc2C1)[C@@H]1CCNCN1, C14H22N4O2S**

Rotational constants (GHz): 0.573, 0.164, 0.148

43
C14H22N4O2S
C -3.2452 2.1307 0.1853
H -0.1633 -1.0137 1.1235
C -1.7756 2.5215 -0.1373
N 2.4986 -0.2952 -1.8082
H -2.7023 -2.4249 1.0386
C -3.7354 -1.3277 2.5737
C -0.7152 1.5078 0.2841
O 0.9764 -3.0420 0.3834
S 0.8922 -1.9670 -0.5558
H -3.8795 -2.1892 3.2130
H 3.0525 -2.2866 -1.2554
H -3.7927 1.9895 -0.7487
H -0.8517 1.2709 1.3425
C -2.9024 -0.3380 0.5544
C 3.2526 -0.9413 0.4178
C 2.5556 -1.3883 -0.8555
H 4.4607 -0.6435 -2.5576
H 0.2767 1.9513 0.1907
N 0.1481 -0.7376 0.2017
H -2.6372 0.2299 -1.4823
H -3.7353 2.9569 0.6995
H -1.5467 3.4598 0.3673
H 2.6444 -0.1696 0.8921
C -0.7181 0.2043 -0.5127
H 5.1016 0.0512 0.9439
H 4.0666 1.4676 -0.6138
H 3.3441 -1.7838 1.1028
N -4.2190 -0.1713 3.0269
C 3.8557 0.1685 -2.1324
C 4.6237 -0.3684 0.0605
C -2.1287 -0.3716 -0.7263
C -3.4027 0.8867 1.0153
H 5.2718 -1.1667 -0.3099
N 4.5581 0.6585 -0.9745
H -1.6807 2.7207 -1.2063
C -3.0745 -1.4593 1.3556
H -2.0386 -1.3832 -1.1163
O 0.3080 -2.1543 -1.8517
H 2.0334 -0.6202 -2.6492
H -4.4436 1.8342 2.6320
C -4.0453 0.9017 2.2478
H 3.7721 0.9607 -2.8730
H -0.2591 0.3713 -1.4852

**O=S(=O)(N[C@@H]1CCCc2cnncc21)[C@@H]1CC[C@@H]2COCC[C@H]2S1, C16H23N3O3S2**

Rotational constants (GHz): 0.432, 0.122, 0.118

47
C16H23N3O3S2
S 0.1992 -2.2083 1.6444
H -0.4380 2.6094 -2.3629
H 2.3957 -3.5358 3.0084
H -0.9654 -0.9316 -3.4937
C 1.7994 -1.5995 2.2451
C 3.5599 -1.9892 3.9483
H -1.6551 1.0609 -4.6981
H 2.5109 -1.6561 1.4178
H -1.3082 -1.0517 0.2875
O -0.0140 -2.3735 -1.6350
C -4.1987 1.1807 -1.2728
H -2.4710 -2.0499 -1.8223
H 1.3472 1.8246 2.0095
H 1.4966 -2.5383 4.1585
H -0.7892 0.6272 1.8594
C 3.0630 0.2131 3.3520
C 2.2549 -2.5167 3.3729
C -1.1558 2.5108 -3.1786
H 3.8387 0.2002 2.5731
N -4.6979 0.0644 -0.7606
C -2.3379 0.0710 -2.2046
H 4.3494 -2.0386 3.1873
C -0.0509 0.5175 1.0623
C -2.9352 -1.0820 -1.6809
C 1.3378 0.8022 1.6247
H 0.9435 0.5026 -2.4079
H 3.8731 -2.5768 4.8081
H -0.3001 1.2394 0.2837
C -1.0229 0.0117 -2.9479
H 3.0227 1.2144 3.7788
H -3.2731 2.8025 -3.4325
N 0.1040 0.1111 -1.9992
H 0.9644 -0.1176 3.5326
H -2.6766 3.3631 -1.8892
C -2.5752 2.5646 -2.6247
H -4.7798 2.0729 -1.0720
O 3.4262 -0.6560 4.4059
H 2.0833 0.7480 0.8284
C -0.2507 -0.8886 0.5003
H -0.9921 3.3503 -3.8530
S 0.5546 -1.1852 -1.0810
O 1.9712 -1.0503 -0.9196
C 1.7197 -0.1609 2.7401
N -4.0651 -1.0913 -0.9829
C -3.0170 1.2608 -2.0184
C -0.9137 1.1925 -3.9072
H 0.0682 1.1821 -4.3842

**O=S(=O)(N[C@@H]1CCN[C@H](C#CC(F)F)N1)c1nccs1, C10H12F2N4O2S2**

Rotational constants (GHz): 0.371, 0.221, 0.154

32
C10H12F2N4O2S2
N 0.1188 0.0145 -0.5170
C 0.2482 1.5287 -2.4742
C 2.2676 0.0521 1.4717
S 3.1684 0.5106 0.0219
N 2.1029 1.3069 -0.9195
H 0.2875 0.8370 3.8382
O 3.4975 -0.7093 -0.6354
N -1.8251 0.1923 -2.0398
O 4.1503 1.4632 0.4048
H 1.4202 -0.2338 -2.0971
H -0.6662 -1.4736 -1.7033
C -1.0441 -0.6259 -1.1237
C 1.1508 -1.0715 3.2577
H -0.1862 0.7328 0.1344
H 0.9116 1.8682 -3.2703
C -2.5482 -1.4730 0.9083
H -3.8856 -2.8592 1.8197
C 0.9214 0.2723 3.1740
F -2.5165 -2.2045 3.0999
C -3.3317 -1.9503 2.0437
H 1.8877 2.2200 -0.5398
C -0.9618 0.7928 -3.0539
F -4.2165 -1.0031 2.4403
N 1.5630 0.9126 2.1474
H -1.5625 1.4618 -3.6663
C 0.9946 0.5973 -1.5305
H 0.7555 -1.7697 3.9752
S 2.2032 -1.5707 2.0098
H -0.0885 2.4075 -1.9144
C -1.8941 -1.1261 -0.0409
H -0.6134 -0.0125 -3.7058
H -2.3087 0.9125 -1.5151

**O=S(=O)(N[C@@H]1CCNC1)[C@@H]1C[C@H]2CC[C@H]2C1, C11H20N2O2S**

Rotational constants (GHz): 1.011, 0.275, 0.249

36
C11H20N2O2S
C -1.3366 0.7445 0.4610
C -3.1587 -0.5587 2.5456
H 4.5794 -0.5276 -1.7147
H -1.9876 -1.3182 0.0854
C -1.6760 -0.8547 2.2130
H 1.6281 -1.1063 -3.8218
H -1.2755 -1.7498 2.6830
H 2.4520 -2.3165 -1.1101
H -2.3646 1.0971 0.3399
N 0.9355 0.5993 -0.9670
H -0.2955 -1.1299 0.5807
H 0.3883 1.2197 1.6432
C 1.6804 -0.2157 -3.1789
O -1.2960 0.5600 -2.1139
H 1.0514 0.5646 -3.5992
N 3.0490 0.2388 -2.9512
C 3.6607 -0.8553 -2.1962
H 3.8939 -1.7156 -2.8357
H 1.6170 1.3417 -1.0774
H -0.6071 0.4836 3.7088
H 2.7602 -0.8430 -0.1981
O -0.4389 2.6473 -1.0584
C 1.2735 -0.5912 -1.7569
H -2.9624 0.8629 4.2468
C 2.5578 -1.2367 -1.1915
C -1.2681 0.5183 2.8462
H 0.4177 -1.2587 -1.7356
H 3.5420 0.4379 -3.8102
C -2.7548 0.7937 3.1816
C -1.3125 -0.7613 0.7333
C -0.6936 1.3560 1.7057
H -3.6079 -1.2638 3.2412
H -0.9014 2.4197 1.8027
H -3.1668 1.6771 2.6937
S -0.5788 1.2233 -1.0656
H -3.8041 -0.4826 1.6705